Conformers, computed (isolated molecules, atoms numbered as in the SMILES, hydrogens last, from a machine-learned potential, ±0.4 kJ/mol)

**CSCC(=O)O/N=C\N**

conformer  shape                                                                                      ΔE (kJ/mol)
1          C1-S2-C3-C4 -69°; S2-C3-C4-O5 95°; C3-C4-O6-N7 -4°; C4-O6-N7-C8 172°; N7-C8-N9-H16 -165°   0.00
2          C1-S2-C3-C4 68°; S2-C3-C4-O5 -92°; C3-C4-O6-N7 -174°; C4-O6-N7-C8 94°; N7-C8-N9-H16 172°   0.56
3          C1-S2-C3-C4 66°; S2-C3-C4-O5 -96°; C3-C4-O6-N7 180°; C4-O6-N7-C8 143°; N7-C8-N9-H16 -163°  2.77
4          C1-S2-C3-C4 -67°; S2-C3-C4-O5 93°; C3-C4-O6-N7 180°; C4-O6-N7-C8 -156°; N7-C8-N9-H16 16°   3.05
5          C1-S2-C3-C4 -67°; S2-C3-C4-O5 4°; C3-C4-O6-N7 2°; C4-O6-N7-C8 178°; N7-C8-N9-H16 -11°      4.26

**COCN(C)C(=O)CF**

conformer  shape                                                                   ΔE (kJ/mol)
1          C1-O2-C3-N4 -69°; O2-C3-N4-C5 -62°; C3-N4-C6-O7 10°; N4-C6-C8-F9 53°    0.00
2          C1-O2-C3-N4 70°; O2-C3-N4-C5 65°; C3-N4-C6-O7 -164°; N4-C6-C8-F9 45°    0.77
3          C1-O2-C3-N4 -176°; O2-C3-N4-C5 75°; C3-N4-C6-O7 161°; N4-C6-C8-F9 -52°  3.51
4          C1-O2-C3-N4 63°; O2-C3-N4-C5 -106°; C3-N4-C6-O7 -173°; N4-C6-C8-F9 63°  5.02
5          C1-O2-C3-N4 176°; O2-C3-N4-C5 72°; C3-N4-C6-O7 178°; N4-C6-C8-F9 50°    7.96

**CC(=O)C/N=C/P(C)C**

conformer  shape                                                ΔE (kJ/mol)
1          C1-C2-C4-N5 34°; C2-C4-N5-C6 128°; N5-C6-P7-C8 127°  0.00
2          C1-C2-C4-N5 27°; C2-C4-N5-C6 124°; N5-C6-P7-C8 -24°  0.34